Geometry (computed, isolated molecules, Å, at the energy minimum):

30
C9H19OP
H 0.616 -1.209 3.163
H -2.345 -0.773 -1.385
C 0.579 -1.275 0.145
C -0.410 -1.321 -2.162
C 0.028 -2.162 -0.968
H -0.612 2.235 -2.735
H -0.848 3.149 -1.228
H 2.048 1.606 0.875
H 0.885 -1.884 0.997
H -1.343 -0.762 0.950
H 0.759 3.066 -1.982
C -0.153 2.511 -1.782
H -1.022 -0.651 3.560
H 2.352 0.104 1.774
H -0.824 -1.956 -2.946
H -1.733 0.341 -2.590
H 0.376 0.153 4.267
H 0.782 -2.890 -1.274
C 1.836 1.064 1.794
H -0.829 -2.730 -0.591
H -1.706 1.286 -0.275
H 1.469 -0.761 -0.222
O 0.206 1.382 -1.019
H 0.462 -0.815 -2.584
C 0.001 -0.331 3.365
C -0.454 -0.235 0.580
C -0.914 0.604 -0.609
H 2.212 1.644 2.637
P 0.018 0.887 1.987
C -1.437 -0.277 -1.741
SMILES: CO[C@H]1CCCC[C@H]1P(C)C

30
C9H19OP
P 1.219 -1.655 -0.019
H -2.098 1.331 -0.167
H 0.746 -2.339 2.309
H -1.063 -0.613 -3.778
H 0.940 0.142 2.367
H -1.100 1.510 2.236
C -0.676 0.166 -3.127
H 0.726 0.967 -1.241
H 0.302 2.533 2.501
C -1.152 1.740 -0.534
C -0.181 1.881 1.772
H -1.370 2.298 -1.446
C -0.535 2.660 0.513
H -0.790 -3.029 0.312
C 0.096 -0.234 0.410
C 1.628 -2.269 1.669
H -1.256 1.078 -3.288
H 2.060 -3.265 1.564
H -0.844 -0.635 0.809
H 0.369 0.362 -3.385
H -1.218 3.477 0.747
H 0.512 -3.916 -0.505
C -0.222 0.574 -0.844
C -0.005 -2.958 -0.444
C 0.725 0.695 1.453
O -0.784 -0.308 -1.804
H -0.458 -2.735 -1.405
H 1.684 1.063 1.072
H 0.373 3.114 0.104
H 2.371 -1.635 2.149
SMILES: CO[C@H]1CCCC[C@@H]1P(C)C

45
C15H24NO3PS
O 1.642 -3.234 1.748
H 3.573 3.303 -0.130
C 1.130 0.937 -0.780
C 2.592 3.157 -2.050
H -1.394 2.189 0.596
H 2.520 1.302 -3.145
H 1.497 2.551 -3.822
C 1.845 2.121 -2.882
H -4.655 -2.449 1.698
C -2.660 -2.764 0.992
H 0.215 0.719 -2.713
H -1.471 2.033 -3.478
P -0.314 0.110 0.036
H -0.481 3.504 -3.614
H -0.237 -4.464 2.645
H -0.073 -1.089 2.159
C -2.233 -4.114 3.379
H -1.906 3.492 -2.562
H -1.782 0.917 1.766
H 1.807 0.107 -1.009
C 0.583 -0.907 1.306
C -3.692 -2.886 1.915
H 2.224 1.544 0.987
O -0.333 2.479 -1.808
H 3.778 1.753 -0.932
C 0.672 1.517 -2.115
H -0.230 1.771 1.869
C -3.479 -3.554 3.116
H -2.064 -4.642 4.306
H -2.811 -2.222 0.067
H 1.929 4.001 -1.845
C -1.416 -3.334 1.259
S 1.046 -2.498 0.683
C 1.876 1.983 0.049
C -1.077 2.894 -2.931
H 1.504 -0.446 1.669
C -1.201 -4.019 2.453
H 1.195 2.796 0.306
H -0.704 -2.845 -0.595
N -0.382 -3.225 0.287
C -0.980 1.375 1.186
H 3.441 3.544 -2.614
C 3.058 2.552 -0.731
H -4.278 -3.641 3.838
O 1.729 -2.317 -0.560
SMILES: CO[C@H]1CCCC[C@H]1[P@](C)CS(=O)(=O)Nc1ccccc1

45
C15H24NO3PS
O 0.149 1.198 0.201
S -1.439 -2.710 -1.234
H -2.208 -0.749 -3.310
H 1.048 -3.262 2.676
H -2.008 -1.782 0.805
H 0.178 3.275 3.608
O -2.706 -2.426 -1.821
C 0.584 2.174 -0.723
H -0.687 -2.889 2.721
C 0.001 2.446 2.922
H -0.754 2.778 2.205
C -1.209 -0.365 -3.443
H 1.312 -0.574 2.719
H -1.101 -0.814 3.286
C -0.118 -1.087 -2.959
C 0.300 1.310 -4.326
H 2.391 0.941 -3.996
C 1.382 0.584 -3.842
H 2.048 0.661 0.764
H 0.198 0.945 4.449
C 0.157 -3.108 2.068
H 0.607 -2.768 -2.043
H -1.457 1.473 4.188
H 1.661 2.965 1.625
H -1.838 1.386 -4.489
C -0.989 0.833 -4.113
H 1.602 1.963 -1.063
H -0.051 -4.023 1.518
C 1.176 -0.602 -3.150
H 0.551 3.179 -0.296
O -1.114 -4.026 -0.784
C 1.088 0.920 1.231
C -0.524 1.231 3.677
H -1.290 -0.576 -0.294
H -1.515 0.320 2.007
H 2.018 -1.160 -2.761
C -0.742 0.053 2.729
C 1.285 2.102 2.177
C -1.193 -1.584 0.107
H 0.458 2.234 -4.863
H -0.086 2.124 -1.577
H 2.065 1.827 2.892
N -0.267 -2.348 -2.331
C 0.547 -0.296 1.982
P 0.492 -1.772 0.858
SMILES: CO[C@H]1CCCC[C@H]1[P@@](C)CS(=O)(=O)Nc1ccccc1